**Bond lengths and angles (calculated, gas phase, atoms numbered as in the SMILES, hydrogens last)**

C#C[C@@H]1CNCC[C@@H]1NC(=O)[C@H]1CC[C@@H]2S[C@@H]2CC[C@@H]1CCO

{"bond": "C1#C2", "length_angstrom": 1.206}
{"bond": "C2-C3", "length_angstrom": 1.465}
{"bond": "C3-C4", "length_angstrom": 1.532}
{"bond": "C4-N5", "length_angstrom": 1.451}
{"bond": "N5-C6", "length_angstrom": 1.457}
{"bond": "C6-C7", "length_angstrom": 1.520}
{"bond": "C7-C8", "length_angstrom": 1.525}
{"bond": "C8-N9", "length_angstrom": 1.449}
{"bond": "N9-C10", "length_angstrom": 1.351}
{"bond": "C10=O11", "length_angstrom": 1.226}
{"bond": "C10-C12", "length_angstrom": 1.526}
{"bond": "C12-C13", "length_angstrom": 1.548}
{"bond": "C13-C14", "length_angstrom": 1.543}
{"bond": "C14-C15", "length_angstrom": 1.512}
{"bond": "C15-S16", "length_angstrom": 1.826}
{"bond": "S16-C17", "length_angstrom": 1.817}
{"bond": "C17-C18", "length_angstrom": 1.505}
{"bond": "C18-C19", "length_angstrom": 1.543}
{"bond": "C19-C20", "length_angstrom": 1.528}
{"bond": "C20-C21", "length_angstrom": 1.540}
{"bond": "C21-C22", "length_angstrom": 1.518}
{"bond": "C22-O23", "length_angstrom": 1.415}
{"bond": "C8-C3", "length_angstrom": 1.536}
{"bond": "C20-C12", "length_angstrom": 1.531}
{"bond": "C17-C15", "length_angstrom": 1.481}

{"angle": "C1-C2-C3", "value_degrees": 177.1}
{"angle": "C2-C3-C4", "value_degrees": 112.2}
{"angle": "C2-C3-C8", "value_degrees": 111.0}
{"angle": "C4-C3-C8", "value_degrees": 109.0}
{"angle": "C3-C4-N5", "value_degrees": 109.9}
{"angle": "C4-N5-C6", "value_degrees": 111.5}
{"angle": "N5-C6-C7", "value_degrees": 108.8}
{"angle": "C6-C7-C8", "value_degrees": 110.1}
{"angle": "C7-C8-N9", "value_degrees": 112.2}
{"angle": "C7-C8-C3", "value_degrees": 111.2}
{"angle": "N9-C8-C3", "value_degrees": 109.7}
{"angle": "C8-N9-C10", "value_degrees": 122.1}
{"angle": "N9-C10-O11", "value_degrees": 121.9}
{"angle": "N9-C10-C12", "value_degrees": 115.0}

C#C[C@@H]1CNCC[C@@H]1NC(=O)[C@H]1CC[C@@H]2S[C@H]2CC[C@H]1CCO

{"bond": "C1#C2", "length_angstrom": 1.207}
{"bond": "C2-C3", "length_angstrom": 1.463}
{"bond": "C3-C4", "length_angstrom": 1.559}
{"bond": "C4-N5", "length_angstrom": 1.458}
{"bond": "N5-C6", "length_angstrom": 1.456}
{"bond": "C6-C7", "length_angstrom": 1.542}
{"bond": "C7-C8", "length_angstrom": 1.526}
{"bond": "C8-N9", "length_angstrom": 1.448}
{"bond": "N9-C10", "length_angstrom": 1.356}
{"bond": "C10=O11", "length_angstrom": 1.227}
{"bond": "C10-C12", "length_angstrom": 1.517}
{"bond": "C12-C13", "length_angstrom": 1.542}
{"bond": "C13-C14", "length_angstrom": 1.533}
{"bond": "C14-C15", "length_angstrom": 1.498}
{"bond": "C15-S16", "length_angstrom": 1.816}
{"bond": "S16-C17", "length_angstrom": 1.817}
{"bond": "C17-C18", "length_angstrom": 1.499}
{"bond": "C18-C19", "length_angstrom": 1.534}
{"bond": "C19-C20", "length_angstrom": 1.542}
{"bond": "C20-C21", "length_angstrom": 1.529}
{"bond": "C21-C22", "length_angstrom": 1.527}
{"bond": "C22-O23", "length_angstrom": 1.417}
{"bond": "C8-C3", "length_angstrom": 1.539}
{"bond": "C20-C12", "length_angstrom": 1.578}
{"bond": "C17-C15", "length_angstrom": 1.476}

{"angle": "C1-C2-C3", "value_degrees": 178.4}
{"angle": "C2-C3-C4", "value_degrees": 113.0}
{"angle": "C2-C3-C8", "value_degrees": 110.0}
{"angle": "C4-C3-C8", "value_degrees": 108.9}
{"angle": "C3-C4-N5", "value_degrees": 114.3}
{"angle": "C4-N5-C6", "value_degrees": 111.4}
{"angle": "N5-C6-C7", "value_degrees": 113.3}
{"angle": "C6-C7-C8", "value_degrees": 110.6}
{"angle": "C7-C8-N9", "value_degrees": 110.4}
{"angle": "C7-C8-C3", "value_degrees": 110.8}
{"angle": "N9-C8-C3", "value_degrees": 111.6}
{"angle": "C8-N9-C10", "value_degrees": 121.3}
{"angle": "N9-C10-O11", "value_degrees": 121.8}
{"angle": "N9-C10-C12", "value_degrees": 115.1}

C#C[C@@H]1CNCC[C@@H]1NC(=O)[C@H]1CC[C@H]2S[C@@H]2CC[C@H]1CCO

{"bond": "C1#C2", "length_angstrom": 1.207}
{"bond": "C2-C3", "length_angstrom": 1.461}
{"bond": "C3-C4", "length_angstrom": 1.544}
{"bond": "C4-N5", "length_angstrom": 1.450}
{"bond": "N5-C6", "length_angstrom": 1.461}
{"bond": "C6-C7", "length_angstrom": 1.523}
{"bond": "C7-C8", "length_angstrom": 1.528}
{"bond": "C8-N9", "length_angstrom": 1.457}
{"bond": "N9-C10", "length_angstrom": 1.353}
{"bond": "C10=O11", "length_angstrom": 1.228}
{"bond": "C10-C12", "length_angstrom": 1.521}
{"bond": "C12-C13", "length_angstrom": 1.545}
{"bond": "C13-C14", "length_angstrom": 1.540}
{"bond": "C14-C15", "length_angstrom": 1.504}
{"bond": "C15-S16", "length_angstrom": 1.816}
{"bond": "S16-C17", "length_angstrom": 1.817}
{"bond": "C17-C18", "length_angstrom": 1.500}
{"bond": "C18-C19", "length_angstrom": 1.539}
{"bond": "C19-C20", "length_angstrom": 1.541}
{"bond": "C20-C21", "length_angstrom": 1.544}
{"bond": "C21-C22", "length_angstrom": 1.526}
{"bond": "C22-O23", "length_angstrom": 1.412}
{"bond": "C8-C3", "length_angstrom": 1.538}
{"bond": "C20-C12", "length_angstrom": 1.583}
{"bond": "C17-C15", "length_angstrom": 1.472}

{"angle": "C1-C2-C3", "value_degrees": 176.4}
{"angle": "C2-C3-C4", "value_degrees": 110.6}
{"angle": "C2-C3-C8", "value_degrees": 111.7}
{"angle": "C4-C3-C8", "value_degrees": 111.1}
{"angle": "C3-C4-N5", "value_degrees": 113.8}
{"angle": "C4-N5-C6", "value_degrees": 111.8}
{"angle": "N5-C6-C7", "value_degrees": 113.5}
{"angle": "C6-C7-C8", "value_degrees": 111.5}
{"angle": "C7-C8-N9", "value_degrees": 111.6}
{"angle": "C7-C8-C3", "value_degrees": 109.8}
{"angle": "N9-C8-C3", "value_degrees": 109.2}
{"angle": "C8-N9-C10", "value_degrees": 121.1}
{"angle": "N9-C10-O11", "value_degrees": 121.3}
{"angle": "N9-C10-C12", "value_degrees": 115.0}

C#C[C@@H]1CNCCc2ccccc21

{"bond": "C1#C2", "length_angstrom": 1.206}
{"bond": "C2-C3", "length_angstrom": 1.466}
{"bond": "C3-C4", "length_angstrom": 1.550}
{"bond": "C4-N5", "length_angstrom": 1.445}
{"bond": "N5-C6", "length_angstrom": 1.454}
{"bond": "C6-C7", "length_angstrom": 1.534}
{"bond": "C7-C8", "length_angstrom": 1.506}
{"bond": "C8:C9", "length_angstrom": 1.394}
{"bond": "C9:C10", "length_angstrom": 1.390}
{"bond": "C10:C11", "length_angstrom": 1.387}
{"bond": "C11:C12", "length_angstrom": 1.390}
{"bond": "C12:C13", "length_angstrom": 1.393}
{"bond": "C13-C3", "length_angstrom": 1.517}
{"bond": "C13:C8", "length_angstrom": 1.403}

{"angle": "C1-C2-C3", "value_degrees": 178.1}
{"angle": "C2-C3-C4", "value_degrees": 110.4}
{"angle": "C2-C3-C13", "value_degrees": 112.2}
{"angle": "C4-C3-C13", "value_degrees": 113.8}
{"angle": "C3-C4-N5", "value_degrees": 117.5}
{"angle": "C4-N5-C6", "value_degrees": 115.9}
{"angle": "N5-C6-C7", "value_degrees": 116.8}
{"angle": "C6-C7-C8", "value_degrees": 114.6}
{"angle": "C7-C8-C9", "value_degrees": 119.3}
{"angle": "C7-C8-C13", "value_degrees": 122.2}
{"angle": "C9-C8-C13", "value_degrees": 118.5}
{"angle": "C8-C9-C10", "value_degrees": 121.8}
{"angle": "C9-C10-C11", "value_degrees": 119.5}
{"angle": "C10-C11-C12", "value_degrees": 119.3}